Conformers of CC(C)(C)[C@H]1N[C@@H]1CN (calculated, gas phase, atoms numbered as in the SMILES, hydrogens last, machine-learned potential, ±0.4 kJ/mol)

| conformer | shape | ΔE (kJ/mol) |
| --- | --- | --- |
| 1 | C1-C2-C5-N6 -45°; N6-C7-C8-N9 -42°; C7-C8-N9-H24 -84° | 0.0 |
| 2 | C1-C2-C5-N6 -165°; N6-C7-C8-N9 -161°; C7-C8-N9-H24 -176° | 3.7 |
| 3 | C1-C2-C5-N6 -44°; N6-C7-C8-N9 -160°; C7-C8-N9-H24 52° | 3.7 |
| 4 | C1-C2-C5-N6 -44°; N6-C7-C8-N9 77°; C7-C8-N9-H24 -63° | 3.7 |
| 5 | C1-C2-C5-N6 -165°; N6-C7-C8-N9 79°; C7-C8-N9-H24 65° | 4.1 |